Calculated positions (Å) and forces (eV/Å, ±0.009), distorted molecules. Atoms in the order of the SMILES, hydrogens last

## C#CC[C@H](F)CP(C)C

Energy above the relaxed shape: 0.145 eV

Positions:
C1 2.514 -2.947 0.697
C2 1.625 -2.664 -0.067
C3 0.528 -2.297 -0.956
C4 -0.444 -1.335 -0.285
F5 -1.506 -1.157 -1.176
C6 0.156 0.013 0.040
P7 -1.018 1.155 0.896
C8 -1.889 1.889 -0.541
C9 0.168 2.518 1.232
H10 3.302 -3.204 1.359
H11 0.918 -1.830 -1.861
H12 -0.021 -3.190 -1.255
H13 -0.862 -1.793 0.613
H14 0.993 -0.153 0.722
H15 0.553 0.468 -0.873
H16 -1.188 2.242 -1.299
H17 -2.551 1.151 -0.986
H18 -2.491 2.731 -0.196
H19 0.669 2.789 0.404
H20 0.880 2.207 1.995
H21 -0.376 3.382 1.611

Forces:
C1 -0.001 0.005 -0.006
C2 -0.009 0.006 0.000
C3 0.008 -0.002 0.008
C4 -0.008 -0.002 0.007
F5 0.009 -0.006 0.001
C6 0.009 0.004 -0.027
P7 -0.048 -0.024 0.068
C8 0.018 0.037 -0.006
C9 -1.704 -0.894 2.872
H10 0.003 -0.005 0.004
H11 0.004 0.005 -0.009
H12 -0.002 -0.001 -0.001
H13 -0.002 0.003 0.000
H14 0.005 -0.004 0.003
H15 -0.001 -0.008 0.002
H16 -0.015 0.002 -0.002
H17 -0.007 -0.011 -0.006
H18 0.012 -0.013 -0.007
H19 1.801 0.953 -3.012
H20 -0.043 -0.009 0.054
H21 -0.028 -0.037 0.056

## COc1ccc([C@H]2N[C@@H]2Oc2ccccc2)cc1

Energy above the relaxed shape: 2.254 eV

Positions:
C1 5.209 0.853 -2.148
O2 3.921 0.844 -2.645
C3 3.027 0.197 -1.906
C4 1.775 0.156 -2.442
C5 0.685 -0.320 -1.763
C6 0.878 -1.034 -0.536
C7 -0.267 -1.616 0.226
N8 0.028 -2.425 1.437
C9 -0.627 -1.150 1.590
O10 -1.867 -1.253 2.004
C11 -2.733 -0.185 1.631
C12 -2.335 0.906 0.845
C13 -3.179 1.853 0.622
C14 -4.484 1.935 1.031
C15 -4.839 0.791 1.912
C16 -4.016 -0.288 2.148
C17 2.175 -1.020 -0.046
C18 3.253 -0.415 -0.727
H19 5.302 1.412 -1.274
H20 5.550 -0.154 -1.971
H21 5.835 1.380 -2.766
H22 1.479 0.837 -3.414
H23 -0.346 -0.327 -2.159
H24 -1.120 -1.949 -0.364
H25 -0.656 -3.124 1.471
H26 -0.072 -0.435 2.091
H27 -1.282 0.930 0.502
H28 -2.830 2.825 -0.029
H29 -5.160 2.745 0.855
H30 -5.897 0.824 2.257
H31 -4.378 -1.036 2.766
H32 2.427 -1.606 0.932
H33 4.186 -0.472 -0.280

Forces:
C1 -0.209 -1.201 0.602
O2 0.317 0.742 -1.047
C3 0.001 0.160 -0.759
C4 -3.403 2.982 -3.296
C5 -0.853 -1.901 1.134
C6 0.250 0.853 -0.381
C7 0.309 0.230 -0.309
N8 1.555 1.136 -0.561
C9 1.772 -1.600 -1.386
O10 -4.291 1.211 0.219
C11 0.869 -1.492 0.656
C12 4.468 -4.873 1.462
C13 -2.187 8.133 -3.973
C14 -0.148 -3.740 2.959
C15 -2.062 2.750 -1.985
C16 0.391 2.306 -0.966
C17 0.770 -1.550 1.888
C18 -1.552 -0.997 1.309
H19 -0.301 0.684 2.071
H20 0.411 -0.354 -0.039
H21 1.258 0.743 -2.198
H22 1.309 -1.965 2.323
H23 0.771 0.346 -0.066
H24 0.157 0.123 0.065
H25 -1.156 -1.261 0.294
H26 1.343 1.511 0.663
H27 -0.911 0.122 0.120
H28 -0.557 -2.560 1.516
H29 -0.061 0.156 -0.110
H30 0.976 -0.378 0.059
H31 -0.128 -1.565 0.943
H32 -0.661 1.216 -1.867
H33 1.555 0.033 0.658

## S/C=C/CBr

Energy above the relaxed shape: 0.091 eV

Positions:
S1 1.602 -1.881 -1.095
C2 0.562 -0.978 -0.001
C3 0.073 0.238 -0.240
C4 -0.758 0.920 0.805
Br5 -2.590 1.143 0.095
H6 1.691 -0.976 -2.035
H7 0.344 -1.476 0.927
H8 0.318 0.758 -1.115
H9 -0.447 1.912 1.004
H10 -0.881 0.364 1.704

Forces:
S1 -0.101 -0.743 0.830
C2 0.291 0.097 -0.594
C3 -0.355 -0.413 1.997
C4 -0.310 -0.447 -1.535
Br5 -0.002 0.041 0.084
H6 -0.020 0.631 -0.532
H7 -0.006 -0.281 0.113
H8 0.112 0.719 -1.118
H9 0.320 0.848 0.215
H10 0.072 -0.453 0.541

## NC(=O)[C@H]1CC[C@@H](c2ccc(Cl)cc2)C1=O

Energy above the relaxed shape: 2.424 eV

Positions:
N1 -0.714 -3.443 0.553
C2 0.147 -2.943 -0.216
O3 0.257 -3.321 -1.502
C4 1.235 -2.100 0.365
C5 2.242 -1.421 -0.618
C6 1.534 -0.196 -1.069
C7 0.909 0.417 0.272
C8 -0.108 1.351 0.151
C9 -0.045 2.635 0.680
C10 -1.073 3.532 0.587
C11 -2.254 3.147 -0.014
Cl12 -3.544 4.335 -0.181
C13 -2.397 1.880 -0.577
C14 -1.376 1.023 -0.512
C15 0.604 -0.909 1.017
O16 -0.234 -0.972 2.112
H17 -1.492 -3.960 0.155
H18 -0.862 -3.021 1.451
H19 1.728 -2.649 1.188
H20 2.451 -2.148 -1.482
H21 3.265 -1.249 -0.097
H22 2.275 0.571 -1.507
H23 0.730 -0.372 -1.719
H24 1.759 0.775 0.894
H25 0.872 2.955 1.123
H26 -0.959 4.543 0.957
H27 -3.308 1.546 -0.995
H28 -1.474 -0.043 -0.860

Forces:
N1 -3.768 -1.427 2.662
C2 4.031 -1.382 -8.895
O3 -0.682 1.894 5.140
C4 1.267 1.231 1.196
C5 1.303 -2.913 -0.485
C6 1.945 3.266 1.324
C7 3.839 -4.079 0.254
C8 -5.011 2.595 -0.939
C9 0.998 -1.037 -0.302
C10 -0.982 0.840 -0.130
C11 -0.400 0.829 -0.310
Cl12 0.400 -0.562 0.114
C13 -0.890 1.175 0.343
C14 3.578 -2.744 0.975
C15 -5.200 0.965 5.536
O16 4.553 0.074 -5.909
H17 0.480 0.113 0.021
H18 0.001 0.153 0.429
H19 -0.214 -0.093 -0.520
H20 -0.325 1.103 1.226
H21 -1.885 0.008 -0.692
H22 -1.353 -1.128 0.382
H23 -0.869 -0.445 -1.141
H24 -0.265 0.220 -0.410
H25 0.478 0.132 0.391
H26 -0.075 -0.134 0.026
H27 -0.875 0.045 -0.441
H28 -0.084 1.301 0.155

## CC(C)[C@H]1CC[C@H](N(C)C)C1

Energy above the relaxed shape: 0.513 eV

Positions:
C1 -0.602 -0.375 3.178
C2 0.610 -0.073 2.343
C3 1.584 0.853 3.176
C4 0.233 0.504 1.030
C5 1.463 0.951 0.129
C6 0.849 0.965 -1.276
C7 -0.064 -0.249 -1.318
N8 -1.106 -0.180 -2.328
C9 -1.892 -1.439 -2.328
C10 -0.552 0.058 -3.622
C11 -0.608 -0.393 0.127
H12 -0.389 -0.829 4.155
H13 -1.147 0.547 3.400
H14 -1.307 -1.052 2.680
H15 1.144 -1.041 2.161
H16 2.500 0.970 2.601
H17 1.871 0.379 4.103
H18 1.099 1.811 3.308
H19 -0.339 1.449 1.211
H20 1.921 1.835 0.457
H21 2.168 0.105 0.138
H22 1.560 0.989 -2.033
H23 0.210 1.858 -1.348
H24 0.567 -1.115 -1.522
H25 -2.681 -1.342 -3.024
H26 -1.221 -2.309 -2.618
H27 -2.327 -1.598 -1.402
H28 0.187 -0.728 -3.906
H29 -0.107 1.012 -3.656
H30 -1.414 0.065 -4.363
H31 -1.686 -0.082 0.106
H32 -0.565 -1.436 0.470

Forces:
C1 -1.004 -0.292 0.592
C2 1.502 -0.736 1.547
C3 -0.477 -1.047 -1.629
C4 0.486 2.106 -1.153
C5 -1.652 -2.780 -0.322
C6 -1.532 0.969 1.758
C7 0.147 -0.141 0.439
N8 -0.813 -0.590 0.984
C9 2.566 0.396 -1.425
C10 -1.430 -1.237 -1.328
C11 -1.040 -0.054 -0.458
H12 0.275 0.082 -0.295
H13 -0.025 0.036 -0.091
H14 0.167 0.175 -0.013
H15 -0.234 0.619 0.040
H16 0.056 0.294 0.012
H17 -0.246 0.033 0.388
H18 0.069 0.236 0.309
H19 0.260 -0.563 0.008
H20 0.631 1.186 0.294
H21 0.196 0.356 0.235
H22 1.266 0.028 -1.400
H23 0.137 -0.088 -0.194
H24 0.288 -0.441 -0.138
H25 -0.713 0.018 -0.941
H26 -0.731 0.639 0.306
H27 -0.584 -0.392 1.894
H28 -0.263 0.335 -0.089
H29 0.681 1.066 -0.093
H30 1.178 -0.129 0.688
H31 0.891 -0.277 0.209
H32 -0.053 0.194 -0.134

## C=C(C)C/C(O)=C\CC#N

Energy above the relaxed shape: 0.646 eV

Positions:
C1 1.074 1.779 1.835
C2 0.597 0.738 1.316
C3 1.115 -0.655 1.535
C4 -0.528 0.820 0.268
C5 0.061 0.570 -1.139
O6 1.081 1.320 -1.483
C7 -0.395 -0.324 -2.018
C8 -1.646 -1.220 -1.762
C9 -1.376 -2.266 -0.780
N10 -1.117 -3.090 0.009
H11 1.865 1.747 2.584
H12 0.631 2.799 1.654
H13 0.319 -1.278 1.947
H14 1.441 -1.167 0.636
H15 1.922 -0.645 2.279
H16 -1.227 0.076 0.490
H17 -0.884 1.814 0.262
H18 1.563 1.697 -0.661
H19 0.099 -0.440 -2.917
H20 -2.443 -0.647 -1.367
H21 -1.960 -1.691 -2.695

Forces:
C1 1.658 5.679 2.664
C2 -2.328 -4.717 -3.503
C3 0.005 0.032 1.030
C4 2.872 -0.171 -0.803
C5 -1.655 -1.020 1.510
O6 2.877 2.188 1.297
C7 -2.023 -0.702 1.701
C8 1.747 0.213 -0.471
C9 0.557 -1.282 0.917
N10 -0.366 1.018 -0.891
H11 -0.063 0.004 -0.256
H12 0.518 -1.180 0.128
H13 -0.053 -0.006 -0.026
H14 0.094 0.203 -0.244
H15 -0.076 -0.054 -0.308
H16 -1.409 -0.799 0.295
H17 -0.912 0.976 0.123
H18 -1.342 -0.965 -1.788
H19 0.871 -0.221 -1.689
H20 -0.951 0.663 0.160
H21 -0.023 0.137 0.155

## C#CC[C@H]1CCC=C[C@@H]1C=C

Energy above the relaxed shape: 0.556 eV

Positions:
C1 2.062 -2.184 1.612
C2 1.384 -2.007 0.631
C3 0.554 -1.766 -0.550
C4 -0.407 -0.583 -0.376
C5 -1.387 -0.807 0.768
C6 -2.454 0.278 0.788
C7 -1.845 1.642 0.645
C8 -0.590 1.841 0.238
C9 0.351 0.737 -0.178
C10 1.087 1.133 -1.425
C11 2.413 1.232 -1.519
H12 2.664 -2.348 2.472
H13 -0.021 -2.667 -0.768
H14 1.209 -1.585 -1.404
H15 -0.981 -0.502 -1.307
H16 -1.849 -1.793 0.677
H17 -0.835 -0.798 1.710
H18 -3.028 0.231 1.716
H19 -3.174 0.114 -0.021
H20 -2.459 2.498 0.900
H21 -0.199 2.850 0.182
H22 1.092 0.589 0.615
H23 0.470 1.351 -2.293
H24 2.989 1.583 -2.627
H25 3.049 1.020 -0.669

Forces:
C1 0.046 -0.005 0.061
C2 -0.035 0.009 -0.056
C3 0.023 0.008 0.026
C4 0.022 -0.013 -0.036
C5 -0.010 0.006 0.009
C6 -0.013 0.019 -0.017
C7 -0.012 -0.039 0.011
C8 0.032 0.021 -0.011
C9 0.022 -0.015 0.058
C10 0.069 0.094 -0.291
C11 1.584 1.014 -3.245
H12 -0.019 -0.001 -0.023
H13 -0.009 -0.009 0.000
H14 -0.003 0.004 0.000
H15 0.003 0.002 0.004
H16 0.000 0.000 -0.001
H17 0.004 -0.002 0.003
H18 0.006 -0.006 -0.001
H19 0.002 0.002 0.010
H20 -0.003 0.008 -0.003
H21 0.000 0.007 -0.003
H22 -0.003 -0.001 0.013
H23 0.001 -0.008 0.030
H24 -1.855 -1.138 3.586
H25 0.148 0.043 -0.124